Calculated positions (Å) and forces (eV/Å, ±0.009), distorted molecules. Atoms in the order of the SMILES, hydrogens last

COCC(=O)/C=C(\O)c1ccc(N)cc1

Energy above the relaxed shape: 0.345 eV

28
positions, forces
C 1.247 -3.418 -3.388 -0.694 -1.384 -0.743
O 1.013 -2.439 -2.464 3.176 3.221 0.811
C 2.278 -1.554 -2.466 -1.814 -0.760 0.374
C 2.157 -0.404 -1.494 -0.221 -0.067 0.063
O 3.129 0.372 -1.428 0.015 -0.094 -0.078
C 0.973 -0.252 -0.712 0.026 -0.030 -0.037
C 0.862 0.797 0.166 0.007 0.014 0.019
O 1.846 1.673 0.310 0.000 -0.006 -0.006
C -0.305 1.049 1.015 0.015 0.021 -0.001
C -1.500 0.340 0.862 -0.030 -0.019 0.005
C -2.588 0.593 1.678 0.030 -0.005 -0.013
C -2.514 1.569 2.678 0.006 0.005 -0.008
N -3.585 1.783 3.534 0.006 0.015 0.014
C -1.323 2.283 2.833 -0.008 -0.012 -0.014
C -0.239 2.029 2.011 0.017 0.006 0.015
H 1.376 -3.036 -4.405 0.020 0.066 -0.027
H 0.331 -3.998 -3.336 0.055 -0.508 -0.439
H 2.098 -4.060 -3.144 0.061 0.015 0.054
H 3.166 -2.131 -2.188 -0.308 -0.232 -0.007
H 2.461 -1.126 -3.459 -0.313 -0.242 0.010
H 0.188 -0.979 -0.815 -0.002 -0.007 -0.010
H 2.567 1.378 -0.314 -0.016 0.012 0.020
H -1.591 -0.410 0.090 -0.002 0.004 0.008
H -3.504 0.032 1.545 -0.004 0.002 0.000
H -3.602 2.683 3.981 0.002 0.001 0.002
H -4.484 1.519 3.172 -0.018 -0.014 -0.008
H -1.251 3.039 3.604 0.002 0.001 0.004
H 0.676 2.587 2.137 -0.009 -0.002 -0.006

C=C(CN)CO/C=C\CN

Energy above the relaxed shape: 11.444 eV

24
positions, forces
C 0.835 -1.195 1.112 2.273 -0.241 -1.314
C -0.455 -0.987 1.197 -0.342 -1.249 5.146
C -1.269 -1.957 2.193 11.071 8.241 5.305
N -2.228 -2.229 1.537 -16.430 -10.024 -9.977
C -1.078 0.348 1.038 -0.219 -3.007 -1.718
O -0.386 1.004 0.084 2.304 10.930 23.076
C -0.309 0.729 -0.938 -0.020 -10.349 -32.217
C 0.377 1.087 -2.172 -0.131 5.772 12.142
C 1.512 2.431 -1.857 3.749 -14.269 5.775
N 2.774 1.838 -2.406 0.108 5.603 -2.492
H 1.401 -0.404 0.600 0.305 -0.690 0.168
H 1.369 -2.149 1.382 -0.827 1.222 -0.190
H -0.627 -2.562 2.699 2.243 -2.816 0.786
H -1.632 -1.362 3.033 0.302 0.885 0.382
H -2.127 -2.935 0.670 0.421 2.312 2.126
H -2.977 -2.845 2.050 1.355 1.728 -0.818
H -1.104 0.925 1.882 -0.423 1.196 2.109
H -1.927 0.245 0.442 -2.956 -0.618 0.556
H -1.221 -0.205 -1.340 2.029 1.834 1.156
H 0.600 0.804 -3.051 0.338 -3.076 -6.066
H 1.166 3.033 -2.408 -4.385 9.462 -6.466
H 1.656 2.308 -0.799 -0.898 1.822 0.558
H 3.048 1.156 -1.826 1.077 -3.274 2.530
H 3.504 2.602 -2.251 -0.942 -1.395 -0.558

S=C(Cl)CCl

Energy above the relaxed shape: 1.933 eV

7
positions, forces
S 0.999 -1.742 -1.092 -1.727 1.601 2.370
C 0.121 -0.750 0.032 1.933 -11.138 -1.387
Cl -0.710 -1.541 1.423 0.760 1.028 -1.172
C 0.073 0.553 -0.130 -2.775 2.845 -9.428
Cl -1.597 1.048 -0.393 -1.035 0.525 -0.222
H 0.655 0.896 -1.010 -0.329 -0.282 0.790
H 0.326 0.947 0.642 3.171 5.419 9.049

O/N=C(\CS)c1cccs1

Energy above the relaxed shape: 1.240 eV

17
positions, forces
O 1.914 2.430 -0.265 0.196 0.898 1.744
N 1.227 1.404 -0.791 0.792 -0.482 -3.211
C 0.458 0.792 -0.031 -2.666 -1.045 3.037
C 0.226 1.188 1.418 5.197 2.498 -2.190
S 1.568 0.484 2.460 -0.356 0.106 0.046
C -0.361 -0.323 -0.503 1.658 0.261 -2.884
C -1.121 -1.249 0.129 1.314 4.503 6.100
C -1.639 -2.184 -0.601 -4.579 -6.379 -3.473
C -1.353 -2.126 -1.940 1.745 1.193 -0.826
S -0.239 -0.766 -2.254 -1.233 -0.726 1.927
H 2.410 2.779 -0.990 0.343 0.172 -0.629
H 0.291 2.298 1.437 0.053 -0.705 0.243
H -0.649 0.941 1.786 -4.150 -1.631 1.703
H 2.565 1.139 1.850 -0.108 0.001 -0.013
H -1.368 -1.162 1.239 0.563 -0.113 -1.587
H -2.402 -2.978 -0.235 1.613 1.454 -0.472
H -1.527 -2.772 -2.793 -0.385 -0.006 0.487

CC#CC[C@@H](O)[C@@H](O)c1cccs1

Energy above the relaxed shape: 2.134 eV

25
positions, forces
C -4.576 0.216 1.070 -3.283 1.929 4.194
C -3.298 0.317 0.617 8.490 0.135 -3.022
C -2.105 0.333 0.192 -4.566 0.018 1.579
C -0.736 0.271 -0.354 -1.107 3.243 1.384
C -0.095 -0.976 0.023 -0.845 -2.554 -2.035
O -0.953 -2.078 -0.512 2.939 0.278 0.231
C 1.219 -1.162 -0.649 0.878 -0.145 -4.137
O 1.022 -1.206 -2.186 4.782 3.565 3.196
C 2.162 -0.045 -0.498 0.424 -0.825 4.316
C 2.754 0.140 0.757 2.808 3.468 -1.919
C 3.642 1.445 0.649 -1.711 -2.823 1.664
C 3.519 2.077 -0.530 -1.053 -1.393 -0.447
S 2.447 1.167 -1.578 0.463 1.632 -1.408
H -4.776 0.855 2.047 0.697 -1.086 -1.644
H -4.858 -0.753 1.369 -0.293 -1.335 0.115
H -5.306 0.614 0.432 -0.947 0.325 -1.272
H -0.178 1.154 0.053 -0.263 -0.725 -0.156
H -0.799 0.473 -1.402 0.217 -0.426 -0.810
H 0.071 -1.106 1.057 -0.187 0.019 1.324
H -1.824 -1.896 -0.242 -1.682 0.452 0.573
H 1.733 -2.072 -0.342 -0.351 -0.171 -0.042
H 0.353 -1.762 -2.224 -5.110 -4.199 -0.868
H 2.905 -0.538 1.597 -0.543 0.087 -0.397
H 4.228 1.762 1.508 -0.009 0.081 -0.328
H 3.980 2.955 -0.910 0.250 0.449 -0.090

C[Si](C)(C)[C@@H]1C(=O)OC[C@@H]1CF

Energy above the relaxed shape: 1.392 eV

27
positions, forces
C 2.141 -1.093 0.848 -2.149 3.277 -0.190
Si 0.184 -1.056 0.748 2.282 0.977 -1.917
C -0.365 -2.216 -0.581 -4.126 1.405 0.889
C -0.491 -1.408 2.336 -1.337 -2.026 3.469
C -0.333 0.753 0.379 1.417 -0.380 -0.877
C -1.762 0.888 0.167 -0.554 2.319 -3.112
O -2.674 0.242 0.491 -2.133 -2.197 1.782
O -2.056 1.926 -0.751 2.176 0.486 0.556
C -0.778 2.644 -1.013 -0.710 -0.616 2.559
C 0.295 1.583 -0.780 1.304 1.544 2.164
C 0.535 0.840 -2.031 0.520 -3.636 1.295
F 1.001 1.639 -2.970 0.917 1.667 -1.846
H 2.375 -2.078 1.085 1.018 -1.492 0.526
H 2.580 -0.718 -0.087 -0.035 -0.564 0.170
H 2.409 -0.307 1.610 0.030 -1.190 -0.358
H -1.558 -2.140 -0.626 2.266 0.122 0.085
H -0.263 -3.219 -0.328 0.717 -1.847 0.395
H -0.057 -2.016 -1.559 0.772 0.222 -1.370
H -0.218 -2.462 2.699 -0.103 1.305 -0.558
H -0.147 -0.737 3.154 -0.063 -0.267 -0.630
H -1.604 -1.424 2.411 0.730 0.256 -0.381
H -0.159 1.280 1.292 0.457 0.426 0.850
H -0.788 2.934 -2.017 -0.180 0.916 -1.289
H -0.646 3.480 -0.260 -0.410 -0.725 -1.114
H 1.294 2.093 -0.408 -1.846 -1.044 -0.885
H -0.379 0.353 -2.404 0.122 0.097 0.180
H 1.316 0.021 -1.831 -1.086 0.966 -0.394

C#CN[C@@H](C(=O)O)C(=O)OC

Energy above the relaxed shape: 0.329 eV

18
positions, forces
C -1.232 0.283 3.119 3.369 -2.745 -3.117
C -0.447 -0.373 2.393 -3.556 2.907 3.380
N 0.463 -0.982 1.660 1.013 -0.829 -1.137
C 0.873 -0.298 0.445 -1.468 -1.661 -0.630
C 1.802 -1.211 -0.327 0.325 1.631 -0.937
O 2.020 -2.354 -0.095 0.101 -0.578 0.072
O 2.343 -0.499 -1.383 0.134 -1.452 0.501
C -0.361 -0.017 -0.486 1.337 0.411 0.884
O -1.207 -0.811 -0.716 -1.048 -1.311 -0.212
O -0.340 1.215 -0.937 -0.230 1.127 -0.174
C -1.470 1.581 -1.769 1.669 -0.549 -1.683
H -1.915 0.797 3.698 -0.815 0.590 0.688
H 0.310 -1.977 1.511 0.103 0.267 0.026
H 1.338 0.614 0.658 0.744 1.298 0.372
H 2.912 -1.144 -1.860 -0.470 0.600 0.339
H -1.435 0.913 -2.668 -0.331 0.575 0.811
H -2.393 1.484 -1.258 -0.703 -0.101 0.543
H -1.258 2.600 -2.097 -0.175 -0.177 0.270

CSCCN

Energy above the relaxed shape: 2.694 eV

14
positions, forces
C 0.930 -0.581 1.698 6.647 2.813 1.188
S -0.494 0.222 1.473 -3.966 3.220 1.719
C -1.292 -0.463 0.005 15.035 -4.099 0.034
C -0.307 0.070 -1.137 -1.396 -3.205 -2.451
N -0.437 1.420 -1.340 -0.914 4.601 0.781
H 1.798 -0.273 1.027 -1.231 -0.695 -0.017
H 1.545 -0.308 2.687 -2.183 -0.223 -1.479
H 0.833 -1.567 1.746 -0.235 -4.349 -0.071
H -2.145 -0.162 -0.015 -10.000 3.078 -0.604
H -0.987 -1.546 0.111 -1.527 0.805 -0.412
H 0.778 -0.194 -1.138 -0.819 -0.833 1.031
H -0.722 -0.463 -2.078 0.747 0.767 1.070
H -0.019 1.883 -2.131 0.091 -0.735 -0.293
H -0.210 2.043 -0.541 -0.250 -1.145 -0.497